# Isomers of C6H9FO3 (calculated, isolated molecules, 298.15 K, ±0.5 kcal/mol)

isomer: ΔH relative to the lowest isomer listed (kcal/mol)
O=C(O)[C@H]1CCC[C@H](F)O1: 0.0
COC(=O)[C@H](F)CC(C)=O: 13.5
C=CCCOC(=O)OCF: 23.2
O=C(OCF)OCC1CC1: 28.7